# Geometry and vibrations (calculated, gas phase, Å, at the energy minimum)

## O=C1NC(=O)[C@@H](CCO)[C@H]1[C@H]1CO1, C8H11NO4

Vibrational wavenumbers, cm⁻¹: 50, 97, 116, 126, 135, 164, 196, 229, 270, 316, 366, 392, 469, 496, 565, 593, 608, 648, 658, 714, 736, 823, 858, 867, 896, 927, 945, 978, 1008, 1045, 1102, 1120, 1131, 1156, 1168, 1175, 1189, 1226, 1236, 1262, 1294, 1297, 1320, 1330, 1360, 1373, 1397, 1403, 1451, 1456, 1498, 1522, 1535, 1802, 1843, 3023, 3029, 3050, 3081, 3101, 3116, 3128, 3131, 3231, 3621, 3747
Zero-point energy: 121.8 kcal/mol
Entropy at 298.15 K (vibrations below 60 cm^-1 counted as 60): 448.8 J/(mol K)
Rotational constants (GHz): 0.956, 0.796, 0.501

24
O=C1NC(=O)[C@@H](CCO)[C@H]1[C@H]1CO1 C8H11NO4
H -1.03 0.04 -3.05
C -0.51 -0.89 -1.14
C -0.69 -0.87 -2.58
H 1.69 -0.33 2.04
H -0.58 -1.84 -0.62
H 1.44 -1.08 0.47
N -2.19 -0.15 1.52
C -0.90 -0.12 2.05
H 2.55 1.69 1.07
C 0.01 0.46 0.98
C -2.25 0.17 0.18
H -0.74 1.22 -0.94
C -0.82 0.34 -0.31
H -3.00 -0.41 2.06
O 0.63 -0.81 -2.01
C 1.42 -0.12 1.00
O -3.26 0.24 -0.48
H 3.41 0.34 0.33
O 2.04 1.38 -0.84
H 0.08 1.52 1.23
C 2.43 0.84 0.41
H 1.79 0.65 -1.42
O -0.62 -0.47 3.17
H -0.90 -1.80 -3.11

## O=C1NC(=O)[C@@H](CCl)[C@@H]1[C@@H]1CO1, C7H8ClNO3

Vibrational wavenumbers, cm⁻¹: 43, 83, 88, 127, 135, 175, 196, 254, 339, 369, 436, 539, 572, 617, 630, 660, 677, 726, 801, 805, 870, 900, 920, 943, 994, 1037, 1102, 1105, 1136, 1169, 1180, 1192, 1207, 1245, 1279, 1281, 1310, 1335, 1358, 1379, 1393, 1440, 1496, 1542, 1802, 1846, 3064, 3085, 3096, 3122, 3153, 3163, 3219, 3620
Zero-point energy: 94.7 kcal/mol
Entropy at 298.15 K (vibrations below 60 cm^-1 counted as 60): 437.8 J/(mol K)
Rotational constants (GHz): 0.944, 0.729, 0.527

20
O=C1NC(=O)[C@@H](CCl)[C@@H]1[C@@H]1CO1 C7H8ClNO3
C 1.77 1.71 -0.65
H 0.24 0.26 1.62
H -2.82 0.79 -0.33
O 1.90 0.44 -1.31
H 2.59 0.16 0.67
H 2.68 2.30 -0.63
H -2.27 0.29 1.28
C -0.80 0.06 -0.29
C 0.60 -1.64 0.73
O -2.18 -1.66 -1.34
C 1.71 0.47 0.10
C 0.42 -0.13 0.61
N -0.38 -2.24 -0.03
C -1.97 0.77 0.35
C -1.24 -1.36 -0.66
Cl -1.56 2.46 0.75
O 1.45 -2.22 1.35
H 0.85 2.25 -0.86
H -0.47 -3.24 -0.13
H -0.53 0.55 -1.22

## O=C1NC(=O)[C@@H](CCl)[C@@H]1[C@H]1CO1, C7H8ClNO3

Vibrational wavenumbers, cm⁻¹: 24, 65, 88, 117, 146, 193, 203, 252, 382, 391, 434, 540, 562, 609, 638, 663, 704, 712, 768, 800, 855, 901, 932, 946, 983, 1045, 1094, 1107, 1115, 1175, 1182, 1206, 1212, 1233, 1273, 1301, 1316, 1346, 1361, 1385, 1389, 1440, 1482, 1534, 1802, 1847, 3050, 3068, 3097, 3116, 3130, 3164, 3238, 3626
Zero-point energy: 94.7 kcal/mol
Entropy at 298.15 K (vibrations below 60 cm^-1 counted as 60): 437.3 J/(mol K)
Rotational constants (GHz): 1.252, 0.599, 0.553

20
O=C1NC(=O)[C@@H](CCl)[C@@H]1[C@H]1CO1 C7H8ClNO3
H 0.58 -2.60 1.45
Cl -2.37 -1.41 -1.64
O 0.97 -2.73 -1.16
C 0.67 2.19 1.68
H 0.79 3.26 1.76
C 0.54 -1.81 -0.50
N 0.36 -1.81 0.87
C -0.87 -0.60 -2.17
O -0.47 -0.48 2.54
H 0.44 1.65 2.59
H -1.16 0.36 -2.58
H -1.51 0.46 0.15
O 1.63 1.55 0.82
H 1.00 0.04 -1.40
H 0.10 2.32 -0.43
C -0.20 -0.66 1.38
C 0.27 1.63 0.39
C -0.43 0.30 0.22
H -0.43 -1.22 -2.95
C 0.10 -0.45 -1.02